## Isomers (computed, gas phase, 298.15 K)

### C4H7NO3Si (±0.8 kJ/mol)

isomer: relative enthalpy (kJ/mol)
- O=C(/C=C/[N+](=O)[O-])C[SiH3]: 0.0
- O=C(/C=C\[N+](=O)[O-])C[SiH3]: 13.7

### C5H4F3NO2 (±0.9 kJ/mol)

- O=C/N=C/C=C/OC(F)(F)F: 0.0
- O=C/N=C/C=C\OC(F)(F)F: 3.1
- O=C/N=C\C=C\OC(F)(F)F: 8.1
- O=C/N=C\C=C/OC(F)(F)F: 10.4

### C12H11BrClN7O (±1.3 kJ/mol)

- O[C@@H]([C@H](Cl)c1ccc(Br)cn1)n1cnnc1Cn1nccn1: 0.0
- O[C@@H]([C@@H](Cl)c1ccc(Br)cn1)n1cnnc1Cn1nccn1: 1.1

### C7H17N3 (±1.9 kJ/mol)

- CNC[C@H]1[C@H](C)NC[C@@H]1N: 0.0
- CCN1CCN(CN)CC1: 11.8

### C8H13NO (±0.8 kJ/mol)

- NCC1=CCC[C@@H]1[C@H]1CO1: 0.0
- NCC1=CCC[C@@H]1[C@@H]1CO1: 3.8

### C15H20O (±3 kJ/mol)

- CC(C)(C)C/C=C/C(=O)Cc1ccccc1: 0.0
- CC(C)CC(=O)/C=C/CCc1ccccc1: 8.9

### C7H10ClNO3 (±0.9 kJ/mol)

- C=C(C=O)N(O)[C@@]1(Cl)C[C@@H](C)O1: 0.0
- C=C(C=O)N(O)[C@@]1(Cl)C[C@H](C)O1: 0.2

### C4H4F2N2 (±1.5 kJ/mol)

- FC(F)c1cc[nH]n1: 0.0
- FC(F)c1ccn[nH]1: 8.5
- FCc1cc(F)n[nH]1: 39.5